**Calculated geometry (gas phase, Å, at the energy minimum)**

COc1ccc(C(CC=O)CC=O)cc1, C12H14O3:

29
C12H14O3
H 2.152 4.876 2.305
C -2.127 -1.702 -0.292
H -0.278 -3.353 -1.260
H -3.885 -2.946 -0.792
C 0.444 0.894 2.052
H 2.615 3.998 0.832
O 1.555 -1.288 -2.472
H -2.039 -2.194 0.682
H 0.165 1.094 -1.782
H -0.394 -1.051 1.873
H 1.076 2.997 -0.538
C -0.078 -0.167 1.334
O -2.538 -2.999 -2.276
C 1.417 -2.222 -1.720
C -2.906 -2.622 -1.189
C 1.798 4.214 1.523
H 2.202 -2.995 -1.643
H -0.910 -0.954 -1.874
H 0.982 4.694 0.980
C 0.753 2.121 0.003
C 0.861 2.049 1.387
C -0.769 -1.276 -0.842
O 1.357 3.040 2.176
H -2.760 -0.826 -0.113
C 0.204 -2.455 -0.863
C 0.225 1.040 -0.704
H 0.544 -2.705 0.147
C -0.202 -0.113 -0.060
H 0.537 0.854 3.128

Rotational constants (GHz): 1.193, 0.301, 0.269

COc1ccc([C@H](CC=O)CCO)cc1, C12H16O3:

31
C12H16O3
H -1.382 2.823 -1.664
H 0.660 5.629 -2.525
H 2.105 0.148 0.588
C -0.833 -2.135 2.867
C 0.046 -1.251 2.033
C 0.143 4.729 -2.211
C -0.056 -3.661 0.067
C 1.661 1.966 -0.423
C 1.333 0.728 0.098
C -0.322 -1.143 0.550
O -1.815 -2.724 2.475
H 2.665 2.359 -0.348
C 0.337 -2.238 -0.298
C 0.688 2.736 -1.065
H -0.679 4.996 -1.544
H -1.405 -1.259 0.469
O -1.436 -3.904 -0.104
H 1.425 -2.141 -0.222
H 0.004 -0.267 2.514
H 0.255 -3.900 1.090
H -0.255 4.213 -3.087
O 1.107 3.938 -1.545
H 0.072 -2.067 -1.343
C -0.921 0.999 -0.639
H 1.078 -1.590 2.176
H -1.934 0.629 -0.732
C -0.609 2.251 -1.174
H -0.543 -2.207 3.930
H -1.886 -3.527 0.660
C 0.032 0.219 0.001
H 0.465 -4.353 -0.593

Rotational constants (GHz): 1.453, 0.251, 0.245

COc1ccc([C@H](CC=O)COC(C)=O)cc1, C13H16O4:

33
C13H16O4
H 1.644 1.613 0.171
O -4.454 1.400 1.159
H 3.244 -2.147 2.015
C -1.616 -0.295 -0.462
H 4.722 -0.878 -3.200
H -6.401 1.509 0.689
C -0.898 0.863 1.500
H -5.328 1.408 -0.723
C 1.555 -0.882 1.371
H -3.699 -0.170 -0.940
H 5.209 0.062 -1.758
O 2.207 -0.477 -2.755
C 2.643 -1.890 1.124
H 4.654 -1.606 -1.586
H -2.436 1.918 2.577
H -0.121 1.157 2.194
C -3.216 0.930 0.852
H 1.996 -0.058 1.942
C 3.103 -0.249 -1.985
H 0.803 -1.203 -0.603
H 0.853 -1.369 2.056
C 0.830 -0.388 0.121
C -5.508 1.040 0.288
H 1.066 1.095 -1.430
C -2.192 1.297 1.727
H -5.646 -0.042 0.262
O 2.864 -2.434 0.069
C 1.576 0.777 -0.524
O 2.933 0.434 -0.830
C -2.927 0.130 -0.249
H -1.397 -0.916 -1.322
C -0.586 0.054 0.401
C 4.525 -0.684 -2.151

Rotational constants (GHz): 1.126, 0.204, 0.191

COc1ccc([C@H](CC=O)CS(C)(=O)=O)cc1, C12H16O4S:

33
C12H16O4S
C -3.906 -1.227 -0.935
O 3.879 0.008 -1.130
H 5.822 -0.343 -0.785
C -0.155 -0.603 -0.288
C -2.540 -0.641 -1.150
S -1.845 1.852 1.113
C -1.616 -0.788 0.054
C 2.177 -1.058 0.247
H 0.507 -1.887 1.292
O -2.043 2.256 -0.253
H 1.960 1.045 -2.391
H -0.055 3.245 1.489
C 2.584 -0.231 -0.797
H -1.546 -0.204 2.156
H 0.019 1.814 2.551
C 4.871 -0.638 -0.356
H 4.769 -1.723 -0.409
C -0.158 2.163 1.537
C 1.625 0.408 -1.585
H 2.895 -1.571 0.867
C 0.814 -1.235 0.483
C 0.277 0.223 -1.331
H -2.665 0.403 -1.446
H -1.738 -1.810 0.420
H -3.131 -0.025 1.418
H 0.504 1.682 0.824
H -2.114 -1.154 -2.018
C -2.061 0.085 1.240
O -2.652 2.433 2.146
H -4.604 -1.108 -1.782
O -4.257 -1.804 0.067
H -0.446 0.751 -1.937
H 4.828 -0.319 0.687

Rotational constants (GHz): 0.683, 0.259, 0.216

COc1ccc([C@H](CC=O)Cc2cccs2)cc1, C15H16O2S:

34
C15H16O2S
H -0.162 -1.751 -3.397
C 0.764 2.116 1.022
C -0.639 3.513 2.524
O -2.750 -1.987 -2.556
H -0.746 2.125 -0.512
H -1.046 -0.578 1.318
H 0.729 -0.091 2.605
H -2.171 -1.500 -4.489
C -1.886 -1.255 -0.514
S 0.915 2.800 2.597
H -3.507 -2.654 -4.288
C 0.467 -0.748 -0.208
C 0.671 -1.082 -1.542
H -2.232 3.614 1.074
H -1.011 4.097 3.349
C -0.837 -0.840 0.290
C -0.371 -1.498 -2.369
C -2.539 -2.347 -3.907
C -0.445 2.449 0.473
H 2.676 -0.729 3.961
O 3.840 -0.173 2.427
C -1.250 3.249 1.331
C 1.630 -0.262 0.624
C 1.851 1.262 0.448
H -1.836 -3.177 -3.989
C -1.658 -1.587 -1.849
C 1.507 -0.660 2.088
H 2.535 -0.734 0.234
H -2.892 -1.328 -0.127
H 2.809 1.523 0.896
H 1.927 1.467 -0.621
H 1.211 -1.710 2.178
C 2.772 -0.503 2.884
H 1.671 -1.022 -1.954

Rotational constants (GHz): 0.613, 0.229, 0.184

COc1ccc([C@H](CO)CC=O)cc1, C11H14O3:

28
C11H14O3
H 3.392 2.577 -1.631
C 0.184 0.856 0.280
H -0.426 -2.030 -1.348
C 1.332 -0.838 -1.582
H -2.528 1.398 0.912
O -0.916 -3.150 1.331
H -2.769 -1.030 2.412
C 0.089 -1.128 -1.046
H -2.118 1.091 -1.406
O -2.996 0.925 -1.052
C -2.843 0.544 0.300
H -2.265 -1.471 -0.071
C -0.509 -0.288 -0.103
C 2.014 0.313 -1.185
H -1.210 -0.250 2.521
O 3.227 0.512 -1.764
C -1.774 -0.994 1.951
H -0.924 -2.574 3.251
H -0.247 1.533 1.007
C -1.868 -0.616 0.477
H 1.796 -1.490 -2.307
H 4.151 1.662 -0.304
H -3.833 0.243 0.641
C 1.437 1.168 -0.250
C 3.941 1.669 -1.375
H 1.940 2.066 0.072
H 4.875 1.643 -1.926
C -1.149 -2.341 2.194

Rotational constants (GHz): 1.074, 0.402, 0.342